**Calculated conformers of SCNc1cccc(Cc2ccccc2)c1 (isolated molecules, atoms numbered as in the SMILES, hydrogens last, from a machine-learned potential, ±0.004 eV)**

conformer,shape,ΔE (eV)
1,H17-S1-C2-N3 69°; S1-C2-N3-C4 -65°; C2-N3-C4-C5 159°; C7-C8-C9-C10 -126°; C8-C9-C10-C11 -115°,0.000
2,H17-S1-C2-N3 61°; S1-C2-N3-C4 -66°; C2-N3-C4-C5 -26°; C7-C8-C9-C10 -153°; C8-C9-C10-C11 70°,0.044
3,H17-S1-C2-N3 63°; S1-C2-N3-C4 -67°; C2-N3-C4-C5 -26°; C7-C8-C9-C10 54°; C8-C9-C10-C11 -115°,0.050
4,H17-S1-C2-N3 63°; S1-C2-N3-C4 -67°; C2-N3-C4-C5 -27°; C7-C8-C9-C10 -72°; C8-C9-C10-C11 -39°,0.053
5,H17-S1-C2-N3 -66°; S1-C2-N3-C4 -171°; C2-N3-C4-C5 163°; C7-C8-C9-C10 -129°; C8-C9-C10-C11 61°,0.109